Computed positions (Å), relaxed molecules. Atoms in no particular order

atom x y z
C1 -1.210 0.216 0.773
H2 1.712 0.566 -0.456
H3 -0.837 -0.199 -1.883
N4 0.657 2.685 -2.503
C5 0.678 1.852 -1.701
C6 -0.067 1.224 0.616
C7 -0.046 -0.472 -1.185
H8 -1.486 -1.750 -0.156
H9 -1.486 0.050 1.811
H10 0.620 1.147 1.455
C11 0.313 -1.730 0.914
H12 0.631 -1.162 -1.681
C13 -0.684 -1.051 0.085
H14 1.892 -2.729 2.198
C15 0.674 0.801 -0.687
C16 1.158 -2.254 1.597
H17 -0.422 2.249 0.566
H18 -2.094 0.557 0.233

Bonds of each atom but hydrogen, with their lengths:
C1: C6 1.532, H9 1.087, C13 1.535, H18 1.091
N4: C5 1.157
C5: N4 1.157, C15 1.460
C6: C1 1.532, H10 1.087, C15 1.558, H17 1.086
C7: H3 1.090, H12 1.086, C13 1.535, C15 1.545
C11: C13 1.464, C16 1.206
C13: C1 1.535, C7 1.535, H8 1.091, C11 1.464
C15: H2 1.089, C5 1.460, C6 1.558, C7 1.545
C16: C11 1.206, H14 1.061

Triple bonds: N4#C5, C11#C16

SMILES: C#C[C@H]1CC[C@H](C#N)C1

Atoms in the order of the SMILES: C16, C11, C13, C1, C6, C15, C5, N4, C7

---

atom x y z
C1 -3.134 1.850 0.274
C2 4.713 -1.135 -1.135
H3 -1.679 -0.975 -0.986
H4 3.038 -1.963 0.974
C5 -1.551 -0.742 0.066
C6 -1.896 -1.630 0.997
O7 -3.727 2.994 -0.320
H8 -3.105 1.948 1.364
C9 1.506 -0.572 0.671
C10 2.593 -1.252 0.290
H11 2.692 -0.582 -1.782
C12 -0.953 0.592 0.367
H13 5.185 -0.621 -1.962
H14 -4.634 3.059 -0.018
H15 5.309 -1.251 -0.238
S16 0.751 0.687 -0.281
H17 -2.315 -2.589 0.733
H18 -3.699 0.946 0.033
H19 -0.896 0.736 1.449
C20 3.251 -1.109 -1.017
H21 -1.204 2.685 -0.071
O22 3.938 -2.277 -1.493
H23 -1.766 -1.416 2.051
H24 -1.764 1.616 -1.350
C25 -1.724 1.747 -0.267
H26 1.072 -0.741 1.649

Bonds of each atom but hydrogen, with their lengths:
C1: O7 1.419, H8 1.095, H18 1.093, C25 1.514
C2: H13 1.082, H15 1.083, C20 1.467, O22 1.426
C5: H3 1.085, C6 1.332, C12 1.493
C6: C5 1.332, H17 1.079, H23 1.083
O7: C1 1.419, H14 0.958
C9: C10 1.338, S16 1.750, H26 1.083
C10: H4 1.082, C9 1.338, C20 1.470
C12: C5 1.493, S16 1.826, H19 1.093, C25 1.527
S16: C9 1.750, C12 1.826
C20: C2 1.467, C10 1.470, H11 1.084, O22 1.436
O22: C2 1.426, C20 1.436
C25: C1 1.514, C12 1.527, H21 1.090, H24 1.092

Double bonds: C5=C6, C9=C10

SMILES: C=C[C@H](CCO)S/C=C\[C@H]1CO1

Atoms in the order of the SMILES: C6, C5, C12, C25, C1, O7, S16, C9, C10, C20, C2, O22